Proton affinities (computed, gas phase, 298.15 K, from a machine-learned potential, ±0.02 eV):

**CC(C)(C)CC=CC(=O)CS(C)(=O)=O**

| ion formed | atom | proton affinity (eV) |
| --- | --- | --- |
| CC(C)(C)CC=CC(=[OH+])CS(C)(=O)=O | O | 8.961 |

**C=C(COC=Cc1cccs1)[Si](C)(C)C**

| ion formed | atom | proton affinity (eV) |
| --- | --- | --- |
| C=C(C[OH+]C=Cc1cccs1)[Si](C)(C)C | O | 8.527 |

**COc1ccc2nc(O)[nH]c2c1**

| ion formed | atom | proton affinity (eV) |
| --- | --- | --- |
| COc1ccc2[nH+]c(O)[nH]c2c1 | N | 9.761 |
| C[OH+]c1ccc2nc(O)[nH]c2c1 | O | 8.335 |
| COc1ccc2nc([OH2+])[nH]c2c1 | O | 7.205 |

**CN(C=CCO)CC(F)F**

| ion formed | atom | proton affinity (eV) |
| --- | --- | --- |
| C[NH+](C=CCO)CC(F)F | N | 9.441 |

**CCC1CC(CN)CCC1=O**

| ion formed | atom | proton affinity (eV) |
| --- | --- | --- |
| CCC1CC(C[NH3+])CCC1=O | N | 9.452 |
| CCC1CC(CN)CCC1=[OH+] | O | 8.948 |

**O=[N+]([O-])c1nc(C2CC2)cs1**

| ion formed | atom | proton affinity (eV) |
| --- | --- | --- |
| O=[N+]([O-])c1[nH+]c(C2CC2)cs1 | N | 8.999 |

**CC(=O)Nc1ccnc(Cc2ccccc2)n1**

| ion formed | atom | proton affinity (eV) |
| --- | --- | --- |
| CC(=O)Nc1cc[nH+]c(Cc2ccccc2)n1 | N | 10.054 |
| CC(=O)Nc1ccnc(Cc2ccccc2)[nH+]1 | N | 9.945 |
| CC(=[OH+])Nc1ccnc(Cc2ccccc2)n1 | O | 9.598 |